**Computed bond dissociation enthalpies (isolated molecules, 298.15 K, ±0.02 eV)**

CC(=O)NC=CC=N

| bond | radicals formed | bond dissociation enthalpy (eV) |
| --- | --- | --- |
| C-C | [CH3] + N=CC=CN[C]=O | 3.919 |
| C-N | C[C]=O + [NH]C=CC=N | 3.689 |
| C-N | CC([NH])=O + [CH]=CC=N | 5.067 |
| C-C | [CH]=CNC(C)=O + [CH]=N | 4.798 |
| C-H | [CH2]C(=O)NC=CC=N + [H] | 4.232 |
| N-H | CC(=O)[N]C=CC=N + [H] | 4.247 |
| C-H | CC(=O)N[C]=CC=N + [H] | 4.903 |
| C-H | CC(=O)NC=[C]C=N + [H] | 4.999 |
| C-H | CC(=O)NC=C[C]=N + [H] | 4.238 |
| N-H | CC(=O)NC=CC=[N] + [H] | 4.040 |

O=C(O)CN=CCc1ccccc1

| bond | radicals formed | bond dissociation enthalpy (eV) |
| --- | --- | --- |
| C-O | O=[C]CN=CCc1ccccc1 + [OH] | 4.743 |
| C-C | O=[C]O + [CH2]N=CCc1ccccc1 | 3.473 |
| C-N | [CH2]C(=O)O + [N]=CCc1ccccc1 | 3.050 |
| C-C | [CH]=NCC(=O)O + [CH2]c1ccccc1 | 3.478 |
| C-C | [CH2]C=NCC(=O)O + [c]1ccccc1 | 3.968 |
| O-H | [O]C(=O)CN=CCc1ccccc1 + [H] | 4.787 |
| C-H | O=C(O)[CH]N=CCc1ccccc1 + [H] | 3.638 |
| C-H | O=C(O)CN=[C]Cc1ccccc1 + [H] | 4.269 |
| C-H | O=C(O)CN=C[CH]c1ccccc1 + [H] | 3.542 |
| C-H | O=C(O)CN=CCc1[c]cccc1 + [H] | 4.888 |
| C-H | O=C(O)CN=CCc1c[c]ccc1 + [H] | 4.891 |
| C-H | O=C(O)CN=CCc1cc[c]cc1 + [H] | 4.905 |

CC(C)C1CC([N+](=O)[O-])C(=O)O1

| bond | radicals formed | bond dissociation enthalpy (eV) |
| --- | --- | --- |
| C-C | [CH3] + C[CH]C1CC([N+](=O)[O-])C(=O)O1 | 3.882 |
| C-C | C[CH]C + O=C1O[CH]CC1[N+](=O)[O-] | 3.900 |
| C-H | [CH2]C(C)C1CC([N+](=O)[O-])C(=O)O1 + [H] | 4.433 |
| C-H | C[C](C)C1CC([N+](=O)[O-])C(=O)O1 + [H] | 4.250 |
| C-H | CC(C)[C]1CC([N+](=O)[O-])C(=O)O1 + [H] | 4.223 |
| C-H | CC(C)C1[CH]C([N+](=O)[O-])C(=O)O1 + [H] | 4.317 |
| C-H | CC(C)C1C[C]([N+](=O)[O-])C(=O)O1 + [H] | 4.192 |
| C-N | CC(C)C1C[CH]C(=O)O1 + O=[N+][O-] | 2.220 |